**Bond dissociation enthalpies (computed, gas phase, 298.15 K, some bonds left out, from a machine-learned potential, ±0.5 kcal/mol)**

N#CC(N)(CF)Oc1ccccc1:

bond	radicals formed	bond dissociation enthalpy (kcal/mol)
C-H	N#CC(N)(CF)Oc1cc[c]cc1 + [H]	113.5
C-H	N#CC(N)(CF)Oc1c[c]ccc1 + [H]	113.0
C-F	[CH2]C(N)(C#N)Oc1ccccc1 + [F]	112.8
C-H	N#CC(N)(CF)Oc1[c]cccc1 + [H]	112.1
C-C	[C]#N + N[C](CF)Oc1ccccc1	108.2
N-H	N#CC([NH])(CF)Oc1ccccc1 + [H]	105.9
C-H	N#CC(N)([CH]F)Oc1ccccc1 + [H]	102.8
C-O	N#CC(N)([O])CF + [c]1ccccc1	101.5
C-N	N#C[C](CF)Oc1ccccc1 + [NH2]	79.7
C-C	N#C[C](N)Oc1ccccc1 + [CH2]F	78.0
C-O	N#C[C](N)CF + [O]c1ccccc1	51.1

C=CCc1nccc(CO)n1:

bond	radicals formed	bond dissociation enthalpy (kcal/mol)
C-H	C=CCc1nc[c]c(CO)n1 + [H]	114.7
C-H	[CH]=CCc1nccc(CO)n1 + [H]	111.4
C-H	C=[C]Cc1nccc(CO)n1 + [H]	108.5
C-H	C=CCc1n[c]cc(CO)n1 + [H]	107.1
O-H	C=CCc1nccc(C[O])n1 + [H]	106.5
C-C	C=CCc1n[c]ccn1 + [CH2]O	97.1
C-C	[CH]=C + [CH2]c1nccc(CO)n1	90.5
C-C	[CH2]C=C + OCc1ccn[c]n1	87.6
C-O	[CH2]c1ccnc(CC=C)n1 + [OH]	85.2
C-H	C=CCc1nccc([CH]O)n1 + [H]	79.1
C-H	C=C[CH]c1nccc(CO)n1 + [H]	78.2

C1CC(C2CN=NN2)C1:

bond	radicals formed	bond dissociation enthalpy (kcal/mol)
C-H	[CH]1CCC1C1CN=NN1 + [H]	100.0
C-H	[CH]1CC(C2CN=NN2)C1 + [H]	100.0
C-H	C1C[C](C2CN=NN2)C1 + [H]	98.7
N-H	C1CC(C2CN=N[N]2)C1 + [H]	93.1
C-H	C1CC([C]2CN=NN2)C1 + [H]	90.7
C-H	[CH]1N=NNC1C1CCC1 + [H]	83.2
C-C	[CH]1CCC1 + [CH]1CN=NN1	83.1

CSC1(S(=O)(=O)CN(C)C2(CCl)CC(N)CO2)CCCCC1:

bond	radicals formed	bond dissociation enthalpy (kcal/mol)
N-H	CSC1(S(=O)(=O)CN(C)C2(CCl)CC([NH])CO2)CCCCC1 + [H]	100.8
C-H	CSC1(S(=O)(=O)CN(C)C2(CCl)[CH]C(N)CO2)CCCCC1 + [H]	100.0
C-H	CSC1(S(=O)(=O)CN(C)C2(CCl)CC(N)CO2)CC[CH]CC1 + [H]	99.2
C-H	CSC1(S(=O)(=O)CN(C)C2(CCl)CC(N)CO2)C[CH]CCC1 + [H]	99.1
C-H	CSC1(S(=O)(=O)CN(C)C2([CH]Cl)CC(N)CO2)CCCCC1 + [H]	99.0
C-H	CSC1(S(=O)(=O)CN(C)C2(CCl)CC(N)CO2)[CH]CCCC1 + [H]	98.4
C-H	CSC1(S(=O)(=O)CN(C)C2(CCl)CC(N)[CH]O2)CCCCC1 + [H]	95.8
C-H	[CH2]SC1(S(=O)(=O)CN(C)C2(CCl)CC(N)CO2)CCCCC1 + [H]	95.2
C-H	[CH2]N(CS(=O)(=O)C1(SC)CCCCC1)C1(CCl)CC(N)CO1 + [H]	95.0
C-H	CSC1(S(=O)(=O)CN(C)C2(CCl)C[C](N)CO2)CCCCC1 + [H]	94.5
C-H	CSC1(S(=O)(=O)[CH]N(C)C2(CCl)CC(N)CO2)CCCCC1 + [H]	91.6
C-N	CSC1(S(=O)(=O)CN(C)C2(CCl)C[CH]CO2)CCCCC1 + [NH2]	86.0
C-Cl	[CH2]C1(N(C)CS(=O)(=O)C2(SC)CCCCC2)CC(N)CO1 + [Cl]	85.9
C-C	CSC1(S(=O)(=O)CN(C)[C]2CC(N)CO2)CCCCC1 + [CH2]Cl	81.5
C-N	[CH2]S(=O)(=O)C1(SC)CCCCC1 + C[N]C1(CCl)CC(N)CO1	81.0
C-N	CSC1(S(=O)(=O)C[N]C2(CCl)CC(N)CO2)CCCCC1 + [CH3]	79.7
C-S	[CH3] + CN(CS(=O)(=O)C1([S])CCCCC1)C1(CCl)CC(N)CO1	75.0
C-N	C[N]CS(=O)(=O)C1(SC)CCCCC1 + NC1CO[C](CCl)C1	73.4
C-S	C[S] + CN(CS(=O)(=O)[C]1CCCCC1)C1(CCl)CC(N)CO1	68.9
C-S	CSC1([S](=O)=O)CCCCC1 + [CH2]N(C)C1(CCl)CC(N)CO1	62.1